A distorted molecule: computed positions (Å) and forces (meV/Å, ±9); atoms in the order of the SMILES, hydrogens last

# NC[C@H]1CC[C@@H](c2ccc(C(F)(F)F)cc2)C1=O

Energy above the relaxed shape: 424 meV

atom x y z Fx Fy Fz
N1 0.477 2.701 -1.492 -1118 1033 853
C2 1.129 2.119 -2.632 359 315 -418
C3 1.356 0.659 -2.403 -630 -1142 65
C4 2.296 0.228 -1.277 1138 908 -917
C5 1.888 -1.170 -0.897 -322 -220 -2030
C6 0.380 -1.218 -1.092 -893 37 1439
C7 -0.376 -1.015 0.227 271 177 -158
C8 -1.103 -2.047 0.837 386 -1638 -2063
C9 -1.765 -1.915 2.003 -244 1569 1636
C10 -1.693 -0.663 2.688 -546 -1676 -511
C11 -2.369 -0.536 4.000 -536 -733 411
F12 -2.792 0.683 4.247 105 1089 214
F13 -3.465 -1.311 4.100 93 -306 -228
F14 -1.568 -0.912 5.010 149 124 50
C15 -1.012 0.379 2.142 827 -606 -1536
C16 -0.332 0.188 0.892 -878 687 1765
C17 0.050 -0.084 -2.064 2281 -445 926
O18 -1.039 0.180 -2.430 -2020 674 -911
H19 -0.532 2.541 -1.572 475 -46 132
H20 0.568 3.724 -1.455 154 -722 -170
H21 0.582 2.289 -3.551 -227 -186 -360
H22 2.084 2.594 -2.775 492 262 29
H23 1.681 0.167 -3.322 141 86 -207
H24 3.348 0.295 -1.629 -565 -141 344
H25 2.200 0.912 -0.455 -120 345 478
H26 2.237 -1.459 0.042 313 -461 1583
H27 2.302 -1.861 -1.628 288 -123 -53
H28 0.026 -2.152 -1.498 -7 -334 -278
H29 -1.169 -3.022 0.311 89 724 333
H30 -2.356 -2.704 2.426 -49 -280 47
H31 -1.003 1.312 2.648 183 688 154
H32 0.169 1.057 0.536 411 341 -618